Reaction energies, calculated (isolated molecules, 298.15 K, ±3 kJ/mol)

reaction: ΔH (kJ/mol), Gibbs energy of reaction (kJ/mol), log10 K
- C#Cc1cscc1OC(C)=O + C → C#C + CC(=O)Oc1cscc1C: 28.2, 26.9, -4.7
- C#Cc1cscc1OC(C)=O + ClCl → C#Cc1c(OC(C)=O)csc1Cl + Cl: -104.1, -102.2, 17.9
- COCCC(C)F + ClCl → COCCC(C)(F)Cl + Cl: -130.9, -128.2, 22.5
- COCCC(C)F + C → CCC(C)F + COC: 24.9, 18.9, -3.3
- FC1CCN(c2ccccc2)C1 + ClCl → FC1CC(Cl)N(c2ccccc2)C1 + Cl: -140.0, -138.1, 24.2
- FC1CCN(c2ccccc2)C1 + ClCl → FC1(Cl)CCN(c2ccccc2)C1 + Cl: -128.6, -125.0, 21.9
- NC1(S(N)(=O)=O)CCCCCC1 + ClCl → NC1(S(N)(=O)=O)CCCC(Cl)CC1 + Cl: -134.7, -131.4, 23.0
- NC1(S(N)(=O)=O)CCCCCC1 + ClCl → NC1(S(N)(=O)=O)CCCCC(Cl)C1 + Cl: -128.9, -126.6, 22.2
- CC(C)COC(=O)C(N)CN + C → CC(C)COC=O + CC(N)CN: 36.6, 27.5, -4.8
- CC(C)COC(=O)C(N)CN + ClCl → CC(C)C(Cl)OC(=O)C(N)CN + Cl: -131.1, -127.0, 22.2
- CC(=O)C=CC=CC(=O)O + C#N → CC(O)(C#N)C=CC=CC(=O)O: -35.9, 11.8, -2.1
- CC(=O)C=CC=CC(=O)O + Cl → CC(=O)C=CCC(Cl)C(=O)O: -23.1, 21.6, -3.8
- CCC1CC(SC)CO1 + ClCl → CCC1OCC(SC)C1Cl + Cl: -125.4, -122.1, 21.4
- CCC1CC(SC)CO1 + OO → CCC1CC(S(C)=O)CO1 + O: -221.1, -213.6, 37.4
- CC(=O)c1ccc(C2CC2)cc1Br + ClCl → CC(=O)c1cc(Cl)c(C2CC2)cc1Br + Cl: -117.0, -115.3, 20.2
- CC(=O)c1ccc(C2CC2)cc1Br + O → CC(O)(O)c1ccc(C2CC2)cc1Br: -15.5, 34.3, -6.0